# Enthalpies of homolysis (calculated, isolated molecules, 298.15 K, ±0.4 kcal/mol)

## C#CCC=CC=CC

| bond | radicals formed | enthalpy of homolysis (kcal/mol) |
| --- | --- | --- |
| C-C | [C]#C + [CH2]C=CC=CC | 104.8 |
| C-C | C#C[CH2] + [CH]=CC=CC | 90.4 |
| C-C | [CH]=CCC#C + [CH]=CC | 117.7 |
| C-C | [CH]=CC=CCC#C + [CH3] | 102.5 |
| C-H | [C]#CCC=CC=CC + [H] | 133.3 |
| C-H | C#C[CH]C=CC=CC + [H] | 74.5 |
| C-H | C#CC[C]=CC=CC + [H] | 110.3 |
| C-H | C#CCC=[C]C=CC + [H] | 102.4 |
| C-H | C#CCC=C[C]=CC + [H] | 102.6 |
| C-H | C#CCC=CC=[C]C + [H] | 108.9 |
| C-H | C#CCC=CC=C[CH2] + [H] | 82.1 |

## N#CC=CC=CCl

| bond | radicals formed | enthalpy of homolysis (kcal/mol) |
| --- | --- | --- |
| C-C | [C]#N + [CH]=CC=CCl | 133.9 |
| C-C | [CH]=CC#N + [CH]=CCl | 120.8 |
| C-Cl | [CH]=CC=CC#N + [Cl] | 95.7 |
| C-H | N#C[C]=CC=CCl + [H] | 107.9 |
| C-H | N#CC=[C]C=CCl + [H] | 104.4 |
| C-H | N#CC=C[C]=CCl + [H] | 103.0 |
| C-H | N#CC=CC=[C]Cl + [H] | 109.7 |